Enthalpies of homolysis (calculated, isolated molecules, 298.15 K, ±0.5 kcal/mol)

**C=NCC(C)C**

{"bond": "C-N", "radicals_formed": "C=[N] + [CH2]C(C)C", "enthalpy_of_homolysis_kcal_per_mol": 73.8}
{"bond": "C-C", "radicals_formed": "[CH2]N=C + isopropyl radical (C[CH]C)", "enthalpy_of_homolysis_kcal_per_mol": 76.1}
{"bond": "C-C", "radicals_formed": "C=NC[CH]C + methyl radical ([CH3])", "enthalpy_of_homolysis_kcal_per_mol": 89.5}
{"bond": "C-H", "radicals_formed": "[CH]=NCC(C)C + hydrogen atom ([H])", "enthalpy_of_homolysis_kcal_per_mol": 96.6}
{"bond": "C-H", "radicals_formed": "C=N[CH]C(C)C + hydrogen atom ([H])", "enthalpy_of_homolysis_kcal_per_mol": 85.7}
{"bond": "C-H", "radicals_formed": "C=NC[C](C)C + hydrogen atom ([H])", "enthalpy_of_homolysis_kcal_per_mol": 97.4}
{"bond": "C-H", "radicals_formed": "[CH2]C(C)CN=C + hydrogen atom ([H])", "enthalpy_of_homolysis_kcal_per_mol": 101.8}

**CCC1CCC(F)C(Cc2ccccc2)C1**

{"bond": "C-C", "radicals_formed": "methyl radical ([CH3]) + [CH2]C1CCC(F)C(Cc2ccccc2)C1", "enthalpy_of_homolysis_kcal_per_mol": 89.8}
{"bond": "C-C", "radicals_formed": "ethyl radical ([CH2]C) + FC1CC[CH]CC1Cc1ccccc1", "enthalpy_of_homolysis_kcal_per_mol": 87.9}
{"bond": "C-F", "radicals_formed": "CCC1CC[CH]C(Cc2ccccc2)C1 + fluorine atom ([F])", "enthalpy_of_homolysis_kcal_per_mol": 115.7}
{"bond": "C-C", "radicals_formed": "CCC1C[CH]C(F)CC1 + benzyl radical ([CH2]c1ccccc1)", "enthalpy_of_homolysis_kcal_per_mol": 78.8}
{"bond": "C-C", "radicals_formed": "[CH2]C1CC(CC)CCC1F + phenyl radical ([c]1ccccc1)", "enthalpy_of_homolysis_kcal_per_mol": 103.7}
{"bond": "C-H", "radicals_formed": "[CH2]CC1CCC(F)C(Cc2ccccc2)C1 + hydrogen atom ([H])", "enthalpy_of_homolysis_kcal_per_mol": 101.1}
{"bond": "C-H", "radicals_formed": "C[CH]C1CCC(F)C(Cc2ccccc2)C1 + hydrogen atom ([H])", "enthalpy_of_homolysis_kcal_per_mol": 98.7}
{"bond": "C-H", "radicals_formed": "CC[C]1CCC(F)C(Cc2ccccc2)C1 + hydrogen atom ([H])", "enthalpy_of_homolysis_kcal_per_mol": 97.8}
{"bond": "C-H", "radicals_formed": "CCC1[CH]CC(F)C(Cc2ccccc2)C1 + hydrogen atom ([H])", "enthalpy_of_homolysis_kcal_per_mol": 99.2}
{"bond": "C-H", "radicals_formed": "CCC1C[CH]C(F)C(Cc2ccccc2)C1 + hydrogen atom ([H])", "enthalpy_of_homolysis_kcal_per_mol": 100.0}
{"bond": "C-H", "radicals_formed": "CCC1CC[C](F)C(Cc2ccccc2)C1 + hydrogen atom ([H])", "enthalpy_of_homolysis_kcal_per_mol": 98.8}
{"bond": "C-H", "radicals_formed": "CCC1CCC(F)[C](Cc2ccccc2)C1 + hydrogen atom ([H])", "enthalpy_of_homolysis_kcal_per_mol": 98.1}
{"bond": "C-H", "radicals_formed": "CCC1CCC(F)C([CH]c2ccccc2)C1 + hydrogen atom ([H])", "enthalpy_of_homolysis_kcal_per_mol": 89.0}
{"bond": "C-H", "radicals_formed": "CCC1CCC(F)C(Cc2[c]cccc2)C1 + hydrogen atom ([H])", "enthalpy_of_homolysis_kcal_per_mol": 112.5}
{"bond": "C-H", "radicals_formed": "CCC1CCC(F)C(Cc2c[c]ccc2)C1 + hydrogen atom ([H])", "enthalpy_of_homolysis_kcal_per_mol": 112.4}
{"bond": "C-H", "radicals_formed": "CCC1CCC(F)C(Cc2cc[c]cc2)C1 + hydrogen atom ([H])", "enthalpy_of_homolysis_kcal_per_mol": 112.9}
{"bond": "C-H", "radicals_formed": "CCC1[CH]C(Cc2ccccc2)C(F)CC1 + hydrogen atom ([H])", "enthalpy_of_homolysis_kcal_per_mol": 99.8}